# Bond lengths and angles (calculated, gas phase, atoms numbered as in the SMILES, hydrogens last)

## CSc1cnc2c(c1)CC[C@H](C(=O)O)[C@@H]2/C=N\c1ccnnn1

bond	length (Å)
C1-S2	1.799
S2-C3	1.754
C3:C4	1.402
C4:N5	1.325
N5:C6	1.342
C6:C7	1.393
C7:C8	1.395
C7-C9	1.508
C9-C10	1.525
C10-C11	1.529
C11-C12	1.509
C12=O13	1.204
C12-O14	1.347
C11-C15	1.537
C15-C16	1.523
C16=N17	1.270
N17-C18	1.383
C18:C19	1.393
C19:C20	1.372
C20:N21	1.345
N21:N22	1.316
N22:N23	1.323
C8:C3	1.387
N23:C18	1.342
C15-C6	1.504

angle	value (degrees)
C1-S2-C3	101.8
S2-C3-C4	117.5
S2-C3-C8	124.9
C4-C3-C8	117.6
C3-C4-N5	123.4
C4-N5-C6	118.4
N5-C6-C7	123.0
N5-C6-C15	115.3
C7-C6-C15	121.6
C6-C7-C8	117.7
C6-C7-C9	122.4
C8-C7-C9	119.9
C7-C8-C3	119.8
C7-C9-C10	114.0

## CC(C)CC(=O)CC(=O)OO

bond	length (Å)
C1-C2	1.523
C2-C3	1.524
C2-C4	1.522
C4-C5	1.506
C5=O6	1.207
C5-C7	1.533
C7-C8	1.501
C8=O9	1.208
C8-O10	1.342
O10-O11	1.437

angle	value (degrees)
C1-C2-C3	110.8
C1-C2-C4	109.9
C3-C2-C4	110.7
C2-C4-C5	114.6
C4-C5-O6	124.0
C4-C5-C7	116.3
O6-C5-C7	119.7
C5-C7-C8	109.6
C7-C8-O9	126.7
C7-C8-O10	110.7
O9-C8-O10	122.5
C8-O10-O11	110.5

## C[P@](CC(=O)Oc1nccnn1)[C@@H]1C[C@@](NO)(S(N)(=O)=O)C1

bond	length (Å)
C1-P2	1.837
P2-C3	1.879
C3-C4	1.490
C4=O5	1.198
C4-O6	1.375
O6-C7	1.370
C7:N8	1.329
N8:C9	1.319
C9:C10	1.397
C10:N11	1.325
N11:N12	1.337
P2-C13	1.835
C13-C14	1.550
C14-C15	1.537
C15-N16	1.444
N16-O17	1.443
C15-S18	1.814
S18-N19	1.631
S18=O20	1.430
S18=O21	1.429
C15-C22	1.548
N12:C7	1.318
C22-C13	1.550

angle	value (degrees)
C1-P2-C3	97.7
C1-P2-C13	102.4
C3-P2-C13	99.1
P2-C3-C4	110.0
C3-C4-O5	126.4
C3-C4-O6	111.2
O5-C4-O6	122.4
C4-O6-C7	114.5
O6-C7-N8	115.4
O6-C7-N12	115.9
N8-C7-N12	128.7
C7-N8-C9	114.3
N8-C9-C10	119.9
C9-C10-N11	121.8

## CC(C)/C(=C/c1ccc(C#N)cc1)C1CC1

bond	length (Å)
C1-C2	1.521
C2-C3	1.532
C2-C4	1.515
C4=C5	1.344
C5-C6	1.471
C6:C7	1.400
C7:C8	1.386
C8:C9	1.396
C9-C10	1.433
C10#N11	1.159
C9:C12	1.396
C12:C13	1.386
C4-C14	1.494
C14-C15	1.509
C15-C16	1.502
C13:C6	1.399
C16-C14	1.501

angle	value (degrees)
C1-C2-C3	109.9
C1-C2-C4	115.0
C3-C2-C4	109.7
C2-C4-C5	121.8
C2-C4-C14	114.6
C5-C4-C14	123.6
C4-C5-C6	127.8
C5-C6-C7	118.8
C5-C6-C13	122.8
C7-C6-C13	118.3
C6-C7-C8	121.3
C7-C8-C9	119.6
C8-C9-C10	120.1
C8-C9-C12	119.9